Calculated forces (±0.009 eV/Å), one bond to hydrogen stretched or pressed. Atoms in the order of the SMILES, hydrogens last

| molecule | bond | relaxed length (Å) | length (Å) | force on H, away from its neighbour (eV/Å) | energy above the relaxed shape (eV) |
| --- | --- | --- | --- | --- | --- |
| C[S@](=O)C[C@@H](N)c1ccncc1 | C11–H23 | 1.083 | 0.953 | 6.650 | 0.380 |
| CN(C)[C@H]1NC(=O)[C@H]1Br | C3–H14 | 1.088 | 1.415 | -4.487 | 0.996 |